Computed positions (Å) and forces (meV/Å, ±9), distorted molecules. Atoms in the order of the SMILES, hydrogens last

# C[Si](C)(C)[C@H](O)/C=C\C(=O)c1ccco1

Energy above the relaxed shape: 784 meV

Positions:
C1 0.252 -2.866 -2.090
Si2 0.621 -1.000 -2.238
C3 1.998 -0.566 -1.070
C4 0.944 -0.476 -3.942
C5 -0.965 -0.040 -1.618
O6 -0.752 1.338 -1.760
C7 -1.442 -0.567 -0.372
C8 -1.281 -0.119 0.967
C9 -0.431 1.053 1.396
O10 0.284 1.722 0.663
C11 -0.505 1.345 2.811
C12 0.167 2.367 3.500
C13 -0.253 2.245 4.866
C14 -1.147 1.189 4.893
O15 -1.290 0.678 3.637
H16 -0.619 -3.084 -2.681
H17 0.085 -3.190 -1.121
H18 1.060 -3.411 -2.547
H19 1.765 -0.812 -0.069
H20 2.925 -1.052 -1.424
H21 2.189 0.509 -1.081
H22 0.107 -0.736 -4.648
H23 1.859 -0.873 -4.335
H24 0.977 0.626 -4.018
H25 -1.765 -0.316 -2.331
H26 -0.260 1.648 -1.017
H27 -1.990 -1.452 -0.386
H28 -1.707 -0.635 1.698
H29 0.832 3.067 3.087
H30 0.032 2.849 5.707
H31 -1.685 0.688 5.648

Forces:
C1 426 1663 -1987
Si2 -899 -771 1593
C3 692 568 -1474
C4 -1272 932 -1512
C5 3 -510 -1546
O6 -764 -27 -1138
C7 939 1996 4526
C8 2459 2393 -5500
C9 -1401 -1548 -647
O10 251 160 14
C11 1919 2708 539
C12 -1459 -1729 528
C13 -579 -724 -616
C14 1159 1035 -1129
O15 -851 -1049 1095
H16 -565 -170 -297
H17 -172 -570 1935
H18 450 -383 -30
H19 -111 -542 1033
H20 -334 54 423
H21 -25 22 -74
H22 757 -93 690
H23 514 -240 -269
H24 206 -395 256
H25 380 219 -110
H26 719 353 1177
H27 -857 -1502 -505
H28 -1793 -2148 2879
H29 613 573 -439
H30 51 -7 10
H31 -453 -267 578

Bond to hydrogen, length, relaxed length, force on H away from its neighbour:
C1–H16 1.075 1.091 656
C1–H17 1.035 1.090 2017
C1–H18 1.076 1.092 544
C3–H19 1.057 1.090 1129
C3–H20 1.105 1.092 -439
C3–H21 1.092 1.089 18
C4–H22 1.125 1.090 -974
C4–H23 1.072 1.092 626
C4–H24 1.105 1.089 -405
C5–H25 1.107 1.094 -258
O6–H26 0.944 0.973 1418
C7–H27 1.041 1.086 1735
C8–H28 0.991 1.081 4013
C12–H29 1.050 1.075 943
C13–H30 1.074 1.075 17
C14–H31 1.054 1.075 772

# C=C[C@H](Br)OC/C=C\C(C)=O

Energy above the relaxed shape: 2726 meV

Positions:
C1 2.280 -0.755 3.431
C2 2.177 0.253 2.801
C3 1.567 0.958 1.783
Br4 0.595 2.600 2.432
O5 0.692 0.012 1.341
C6 0.076 0.335 0.094
C7 -0.800 -0.819 -0.258
C8 -1.510 -0.959 -1.384
C9 -1.511 0.049 -2.468
C10 -2.348 -0.264 -3.679
O11 -0.867 1.079 -2.379
H12 1.565 -1.463 3.041
H13 2.907 -1.062 4.254
H14 3.100 1.183 3.310
H15 2.170 1.377 0.976
H16 0.838 0.509 -0.668
H17 -0.502 1.256 0.193
H18 -0.848 -1.598 0.493
H19 -2.114 -1.845 -1.523
H20 -2.036 -1.215 -4.111
H21 -2.250 0.528 -4.413
H22 -3.393 -0.372 -3.385

Forces:
C1 -1255 -10011 3849
C2 7335 13539 843
C3 -2509 -202 -2207
Br4 186 -202 73
O5 -1440 108 -1735
C6 -163 -182 22
C7 -9 12 -42
C8 -14 -13 -26
C9 -6 1 22
C10 -4 -6 17
O11 3 6 -14
H12 -133 -1219 490
H13 51 455 -184
H14 -2330 -2212 -1392
H15 273 -107 315
H16 25 2 -16
H17 -13 20 3
H18 0 13 1
H19 -8 -6 -4
H20 2 -9 -8
H21 -2 11 -8
H22 11 2 -1

Bond to hydrogen, length, relaxed length, force on H away from its neighbour:
C1–H12 1.079 1.079 711
C1–H13 1.079 1.079 -240
C2–H14 1.406 1.081 -3497
C3–H15 1.091 1.091 -123
C6–H16 1.092 1.092 29
C6–H17 1.092 1.092 24
C7–H18 1.083 1.083 -9
C8–H19 1.081 1.081 10
C10–H20 1.090 1.090 12
C10–H21 1.084 1.084 13
C10–H22 1.091 1.091 -11

# O=C1N[C@H](Br)[C@@H]1[C@H]1CO1

Energy above the relaxed shape: 7093 meV

Positions:
O1 0.399 -0.229 -2.218
C2 0.692 -0.309 -1.225
N3 1.699 -0.785 -0.450
C4 1.633 -0.105 0.553
Br5 1.015 -1.157 2.173
C6 0.345 0.416 0.195
C7 -1.087 0.467 0.454
C8 -2.137 0.103 -0.423
O9 -1.533 -0.816 0.407
H10 2.507 -1.493 -0.865
H11 2.322 0.702 1.046
H12 0.318 1.793 -0.370
H13 -1.283 1.006 1.520
H14 -3.033 0.604 -0.040
H15 -1.868 0.211 -1.382

Forces:
O1 -5927 482 -21333
C2 3929 1032 21934
N3 7636 -10743 -12126
C4 -350 6588 12784
Br5 619 -738 1283
C6 -3044 7944 -7438
C7 2670 1460 7254
C8 -1736 2525 1930
O9 -2025 -3576 474
H10 -2193 2479 1827
H11 -522 -1963 -1375
H12 1051 -3061 1654
H13 -120 -1021 -2539
H14 -301 -827 -634
H15 314 -582 -3698

Bond to hydrogen, length, relaxed length, force on H away from its neighbour:
N3–H10 1.152 1.006 -3721
C4–H11 1.170 1.084 -2241
C6–H12 1.489 1.090 -3478
C7–H13 1.210 1.085 -2671
C8–H14 1.096 1.082 -354
C8–H15 1.002 1.081 3561

# CC(=O)N[C@H]1CCC=C[C@H]1Oc1ccccc1

Energy above the relaxed shape: 1183 meV

Positions:
C1 -0.351 0.638 3.216
C2 -0.088 -0.471 2.257
O3 0.898 -1.230 2.468
N4 -0.975 -0.585 1.224
C5 -0.737 -1.554 0.159
C6 -2.022 -1.839 -0.572
C7 -1.876 -3.005 -1.542
C8 -0.604 -2.796 -2.396
C9 0.394 -1.923 -2.080
C10 0.329 -1.055 -0.842
O11 0.019 0.313 -1.249
C12 0.708 1.297 -0.720
C13 1.710 1.279 0.291
C14 2.269 2.479 0.724
C15 1.947 3.649 0.083
C16 1.029 3.781 -0.846
C17 0.401 2.595 -1.287
H18 -0.120 0.382 4.246
H19 -1.421 0.989 3.207
H20 0.286 1.460 2.962
H21 -1.563 0.173 1.051
H22 -0.342 -2.442 0.623
H23 -2.793 -2.106 0.214
H24 -2.348 -0.994 -1.087
H25 -1.721 -3.931 -0.986
H26 -2.689 -3.065 -2.183
H27 -0.490 -3.390 -3.248
H28 1.186 -1.823 -2.715
H29 1.337 -1.110 -0.336
H30 1.954 0.367 0.742
H31 3.023 2.377 1.514
H32 2.432 4.604 0.536
H33 0.697 4.669 -1.300
H34 -0.355 2.559 -2.108

Forces:
C1 -1661 612 464
C2 1650 -1489 1025
O3 -2208 1231 -1159
N4 1905 -1746 366
C5 290 979 -502
C6 -874 -2133 1843
C7 3164 729 612
C8 197 1486 1993
C9 -3569 -822 1522
C10 945 -212 318
O11 -431 -2494 -215
C12 1411 4196 356
C13 -1518 451 -1150
C14 462 -1695 -180
C15 3746 3546 4488
C16 -3032 -2586 -2796
C17 -426 -1377 -202
H18 114 -399 -157
H19 1008 -267 -169
H20 319 600 -268
H21 -963 1166 -293
H22 109 -394 221
H23 637 377 -900
H24 -542 1541 -820
H25 -346 -102 -90
H26 -1618 -356 -1025
H27 98 -842 -1244
H28 2079 319 -1441
H29 -1049 335 -537
H30 497 -1011 751
H31 -355 536 -360
H32 -776 -1645 -1010
H33 53 1131 -256
H34 683 338 813

Bond to hydrogen, length, relaxed length, force on H away from its neighbour:
C1–H18 1.086 1.087 -31
C1–H19 1.126 1.088 -1040
C1–H20 1.070 1.090 714
N4–H21 0.975 1.006 1540
C5–H22 1.077 1.090 460
C6–H23 1.133 1.089 -1147
C6–H24 1.042 1.093 1825
C7–H25 1.091 1.095 -8
C7–H26 1.037 1.091 1923
C8–H27 1.045 1.083 1504
C9–H28 1.020 1.083 2543
C10–H29 1.129 1.088 -1193
C13–H30 1.046 1.079 1321
C14–H31 1.097 1.081 -553
C15–H32 1.163 1.080 -2068
C16–H33 1.051 1.080 1049
C17–H34 1.117 1.080 -1071

# CN(C)[C@H]1C=CCC[C@@H]1Br

Energy above the relaxed shape: 8288 meV

Positions:
C1 0.406 2.340 0.270
N2 -0.332 1.190 -0.245
C3 -0.907 1.708 -1.614
C4 0.457 -0.052 -0.475
C5 1.397 -0.359 0.337
C6 1.605 -1.241 1.448
C7 0.161 -2.199 1.649
C8 -1.080 -1.688 0.791
C9 -0.591 -1.087 -0.609
Br10 0.211 -2.539 -1.600
H11 -0.134 3.150 0.263
H12 0.565 1.987 1.204
H13 1.061 2.682 -0.307
H14 -1.677 2.660 -1.168
H15 -1.633 0.993 -1.955
H16 -0.146 2.159 -2.179
H17 1.118 -0.067 -1.533
H18 2.204 0.286 0.463
H19 2.140 -1.183 2.086
H20 0.387 -3.087 1.164
H21 -0.157 -2.176 2.542
H22 -1.927 -2.567 0.609
H23 -1.441 -0.879 1.342
H24 -1.352 -0.805 -1.254

Forces:
C1 -3619 -6027 2150
N2 -638 1188 -3158
C3 -3122 1752 5557
C4 -5682 2200 -8568
C5 9138 -3696 11915
C6 -18838 -1062 -17145
C7 3151 2868 -7600
C8 852 -1585 -1918
C9 50 -2704 2001
Br10 176 -905 -534
H11 -4203 3930 773
H12 1854 84 3088
H13 7031 1649 -4458
H14 2233 -2554 -1574
H15 368 -198 -1016
H16 787 73 -1339
H17 -1918 577 1611
H18 1489 1714 -847
H19 12514 1260 13608
H20 623 -2260 176
H21 -1689 -579 6741
H22 2313 2348 590
H23 -1306 1313 665
H24 -1566 613 -718

Bond to hydrogen, length, relaxed length, force on H away from its neighbour:
C1–H11 0.974 1.088 5596
C1–H12 1.011 1.086 3115
C1–H13 0.938 1.101 8258
C3–H14 1.303 1.089 -3724
C3–H15 1.075 1.087 206
C3–H16 1.050 1.101 1323
C4–H17 1.248 1.100 -2389
C5–H18 1.041 1.082 2114
C6–H19 0.835 1.083 18511
C7–H20 1.037 1.093 1989
C7–H21 0.948 1.091 6901
C8–H22 1.234 1.089 -3347
C8–H23 1.043 1.093 1821
C9–H24 1.037 1.084 1763

# C=CC1=C[C@H]1N(C)C

Energy above the relaxed shape: 4650 meV

Positions:
C1 2.678 1.200 -0.432
C2 1.721 1.861 0.114
C3 0.562 1.421 0.521
C4 -0.579 1.439 1.217
C5 -0.235 0.050 0.972
N6 -0.990 -0.571 -0.384
C7 -2.179 -1.068 0.338
C8 -0.123 -1.472 -1.047
H9 2.439 0.233 -0.609
H10 3.668 1.655 -0.857
H11 1.760 2.971 0.081
H12 -1.395 2.015 1.823
H13 0.101 -0.571 1.529
H14 -1.888 -2.082 0.952
H15 -2.763 -0.435 0.648
H16 -2.652 -1.495 -0.624
H17 -0.640 -2.000 -1.860
H18 0.713 -0.933 -1.329
H19 0.309 -2.209 -0.441

Forces:
C1 4580 1113 -2064
C2 2307 6488 -1174
C3 -7281 -4658 4441
C4 -737 1351 998
C5 -3345 8748 -11942
N6 346 3161 5490
C7 6652 -11319 -7333
C8 -1706 -987 -74
H9 183 -3226 -476
H10 -2191 -917 1023
H11 410 -515 418
H12 1809 -880 -1431
H13 4080 -7685 7108
H14 -1041 2621 -642
H15 -5506 6768 4026
H16 -533 -40 1676
H17 236 416 -67
H18 1399 1224 -1384
H19 335 -1665 1412

Bond to hydrogen, length, relaxed length, force on H away from its neighbour:
C1–H9 1.012 1.080 3124
C1–H10 1.170 1.080 -2583
C2–H11 1.111 1.083 -512
C4–H12 1.168 1.074 -2440
C5–H13 0.899 1.097 11233
C7–H14 1.221 1.102 -2748
C7–H15 0.915 1.089 9557
C7–H16 1.154 1.089 -1164
C8–H17 1.099 1.089 -261
C8–H18 1.034 1.089 2147
C8–H19 1.047 1.102 2127